Geometry and vibrations (computed, isolated molecules, Å, at the energy minimum):

**O/C=C/C=C\CCO, C6H10O2**

18
O/C=C/C=C\CCO
O 1.53 -2.99 -1.73
C 0.79 -2.57 -0.68
C 0.63 -1.30 -0.29
C -0.21 -0.96 0.85
C -0.41 0.27 1.34
C 0.15 1.55 0.80
C -0.83 2.24 -0.13
O -1.12 1.46 -1.28
H 1.92 -2.23 -2.17
H 0.32 -3.40 -0.17
H 1.11 -0.50 -0.85
H -0.70 -1.79 1.33
H -1.08 0.37 2.19
H 1.08 1.36 0.25
H 0.39 2.23 1.62
H -1.75 2.48 0.41
H -0.41 3.17 -0.50
H -1.41 0.60 -0.97

Vibrational wavenumbers, cm⁻¹: 43, 114, 128, 157, 199, 288, 315, 402, 426, 466, 508, 559, 608, 763, 846, 858, 904, 950, 999, 1006, 1061, 1093, 1137, 1153, 1204, 1224, 1255, 1283, 1342, 1349, 1381, 1384, 1425, 1459, 1492, 1519, 1661, 1712, 3008, 3045, 3097, 3106, 3144, 3164, 3168, 3205, 3799, 3819
Zero-point energy: 402.1 kJ/mol
Entropy at 298.15 K (vibrations below 60 cm^-1 counted as 60): 389.5 J/(mol K)
Rotational constants (GHz): 3.761, 0.953, 0.829

**O/C=C\C=C/CCO, C6H10O2**

18
O/C=C\C=C/CCO
O -0.69 -1.49 -1.43
C 0.64 -1.70 -1.38
C 1.55 -1.30 -0.47
C 1.40 -0.52 0.76
C 0.74 0.64 0.95
C -0.08 1.36 -0.07
C -1.56 1.30 0.30
O -2.00 -0.04 0.52
H -1.04 -1.01 -0.66
H 0.97 -2.30 -2.22
H 2.54 -1.69 -0.65
H 1.98 -0.89 1.60
H 0.78 1.09 1.93
H 0.06 0.92 -1.06
H 0.22 2.40 -0.13
H -2.18 1.69 -0.50
H -1.75 1.90 1.20
H -1.58 -0.35 1.32

Vibrational wavenumbers, cm⁻¹: 82, 136, 146, 191, 264, 277, 364, 431, 463, 525, 635, 721, 764, 815, 828, 872, 889, 928, 979, 999, 1017, 1071, 1107, 1125, 1194, 1238, 1282, 1287, 1349, 1384, 1401, 1414, 1432, 1472, 1498, 1518, 1687, 1691, 3038, 3044, 3106, 3126, 3129, 3149, 3167, 3198, 3547, 3808
Zero-point energy: 405.5 kJ/mol
Entropy at 298.15 K (vibrations below 60 cm^-1 counted as 60): 373.0 J/(mol K)
Rotational constants (GHz): 2.753, 1.706, 1.240

**N#C[C@@](N)(Br)Cc1ccc(F)cc1, C9H8BrFN2**

21
N#C[C@@](N)(Br)Cc1ccc(F)cc1
N 1.32 3.03 3.20
C 1.20 2.12 2.49
C 1.01 1.01 1.55
N 2.06 0.98 0.62
Br 0.99 -0.62 2.76
C -0.36 1.11 0.88
C -0.61 0.06 -0.17
C -1.26 -1.13 0.15
C -1.48 -2.10 -0.81
C -1.05 -1.87 -2.10
F -1.26 -2.80 -3.04
C -0.40 -0.70 -2.46
C -0.19 0.27 -1.48
H 1.95 0.21 -0.04
H 2.97 0.93 1.05
H -1.12 1.08 1.65
H -0.39 2.10 0.42
H -1.60 -1.30 1.16
H -1.99 -3.03 -0.58
H -0.09 -0.55 -3.49
H 0.30 1.20 -1.75

Vibrational wavenumbers, cm⁻¹: 35, 57, 83, 127, 143, 190, 222, 285, 332, 349, 376, 392, 422, 431, 440, 501, 553, 572, 602, 645, 725, 783, 800, 828, 836, 857, 883, 957, 966, 983, 1000, 1036, 1115, 1180, 1207, 1236, 1270, 1275, 1306, 1323, 1346, 1390, 1451, 1480, 1554, 1642, 1658, 1662, 2292, 3060, 3128, 3185, 3197, 3218, 3219, 3520, 3618
Zero-point energy: 406.4 kJ/mol
Entropy at 298.15 K (vibrations below 60 cm^-1 counted as 60): 463.1 J/(mol K)
Rotational constants (GHz): 1.237, 0.322, 0.281

**CO/C(CO)=N/Cc1ccccc1, C10H13NO2**

26
CO/C(CO)=N/Cc1ccccc1
C 0.07 3.19 1.87
O -0.94 2.55 1.09
C -0.83 1.21 0.99
C -1.93 0.66 0.11
O -3.11 1.44 0.14
N 0.13 0.59 1.54
C 0.20 -0.86 1.37
C 0.62 -1.27 -0.02
C 1.67 -0.62 -0.66
C 2.07 -1.00 -1.94
C 1.41 -2.04 -2.60
C 0.36 -2.69 -1.97
C -0.03 -2.31 -0.69
H -0.18 4.24 1.86
H 0.07 2.80 2.89
H 1.05 3.02 1.43
H -1.53 0.58 -0.90
H -2.20 -0.34 0.44
H -2.84 2.36 0.22
H 0.93 -1.23 2.09
H -0.76 -1.34 1.61
H 2.18 0.19 -0.16
H 2.88 -0.48 -2.43
H 1.72 -2.33 -3.59
H -0.15 -3.50 -2.47
H -0.85 -2.82 -0.20

Vibrational wavenumbers, cm⁻¹: 18, 38, 59, 73, 155, 177, 194, 222, 244, 294, 332, 355, 406, 409, 477, 506, 570, 627, 630, 667, 711, 749, 800, 825, 862, 925, 990, 1002, 1007, 1012, 1019, 1050, 1073, 1089, 1106, 1115, 1173, 1186, 1198, 1223, 1224, 1247, 1258, 1322, 1337, 1344, 1352, 1375, 1443, 1480, 1486, 1490, 1498, 1509, 1518, 1533, 1632, 1653, 1731, 3008, 3020, 3060, 3076, 3110, 3141, 3168, 3172, 3179, 3188, 3197, 3207, 3828
Zero-point energy: 570.3 kJ/mol
Entropy at 298.15 K (vibrations below 60 cm^-1 counted as 60): 470.7 J/(mol K)
Rotational constants (GHz): 1.408, 0.463, 0.416